## Conformers (calculated, gas phase, atoms numbered as in the SMILES, hydrogens last, ±0.4 kJ/mol)

### CCOCOC(=O)[C@H]1CCCNC1

conformer: shape, relative energy (kJ/mol)
1: C1-C2-O3-C4 172°; C2-O3-C4-O5 76°; O3-C4-O5-C6 -101°; C4-O5-C6-O7 -2°; O5-C6-C8-C9 170°; C6 on C8 equatorial, 0.0
2: C1-C2-O3-C4 172°; C2-O3-C4-O5 74°; O3-C4-O5-C6 -101°; C4-O5-C6-O7 -3°; O5-C6-C8-C9 174°; C6 on C8 equatorial, 0.1
3: C1-C2-O3-C4 79°; C2-O3-C4-O5 69°; O3-C4-O5-C6 84°; C4-O5-C6-O7 6°; O5-C6-C8-C9 71°; C6 on C8 equatorial, 5.1
4: C1-C2-O3-C4 -171°; C2-O3-C4-O5 117°; O3-C4-O5-C6 -80°; C4-O5-C6-O7 -4°; O5-C6-C8-C9 169°; C6 on C8 equatorial, 5.2
5: C1-C2-O3-C4 176°; C2-O3-C4-O5 71°; O3-C4-O5-C6 -178°; C4-O5-C6-O7 0°; O5-C6-C8-C9 -162°; C6 on C8 axial, 5.8

### CCOCOC(=O)CNc1nncs1

1: C1-C2-O3-C4 68°; C2-O3-C4-O5 69°; O3-C4-O5-C6 -107°; C4-O5-C6-O7 -8°; O5-C6-C8-N9 -161°, 0.0
2: C1-C2-O3-C4 177°; C2-O3-C4-O5 70°; O3-C4-O5-C6 84°; C4-O5-C6-O7 6°; O5-C6-C8-N9 -171°, 0.1
3: C1-C2-O3-C4 122°; C2-O3-C4-O5 -73°; O3-C4-O5-C6 110°; C4-O5-C6-O7 6°; O5-C6-C8-N9 160°, 2.9
4: C1-C2-O3-C4 -179°; C2-O3-C4-O5 -70°; O3-C4-O5-C6 -84°; C4-O5-C6-O7 -10°; O5-C6-C8-N9 -26°, 3.1
5: C1-C2-O3-C4 178°; C2-O3-C4-O5 71°; O3-C4-O5-C6 84°; C4-O5-C6-O7 6°; O5-C6-C8-N9 -171°, 8.5

### CCOCOC(=O)NC(=O)c1cnc(F)c(OCc2nn[nH]n2)c1

1: C1-C2-O3-C4 -107°; C2-O3-C4-O5 64°; O3-C4-O5-C6 169°; C4-O5-C6-O7 -3°; O5-C6-N8-C9 -15°; hydrogen bond N22-H···O3 2.01 Å, 0.0
2: C1-C2-O3-C4 174°; C2-O3-C4-O5 67°; O3-C4-O5-C6 -177°; C4-O5-C6-O7 -5°; O5-C6-N8-C9 -16°, 11.6
3: C1-C2-O3-C4 -172°; C2-O3-C4-O5 -64°; O3-C4-O5-C6 -96°; C4-O5-C6-O7 -12°; O5-C6-N8-C9 -21°, 14.8
4: C1-C2-O3-C4 83°; C2-O3-C4-O5 77°; O3-C4-O5-C6 -178°; C4-O5-C6-O7 0°; O5-C6-N8-C9 172°, 17.4
5: C1-C2-O3-C4 -81°; C2-O3-C4-O5 -77°; O3-C4-O5-C6 176°; C4-O5-C6-O7 1°; O5-C6-N8-C9 -174°, 17.6

### CCOCOC(=O)c1nnnc2c(C#N)nnnc12

1: C1-C2-O3-C4 171°; C2-O3-C4-O5 75°; O3-C4-O5-C6 -103°; C4-O5-C6-O7 -3°; O5-C6-C8-N9 94°, 0.0
2: C1-C2-O3-C4 -179°; C2-O3-C4-O5 69°; O3-C4-O5-C6 78°; C4-O5-C6-O7 8°; O5-C6-C8-N9 -114°, 0.0
3: C1-C2-O3-C4 173°; C2-O3-C4-O5 76°; O3-C4-O5-C6 -102°; C4-O5-C6-O7 -1°; O5-C6-C8-N9 -97°, 2.1
4: C1-C2-O3-C4 -179°; C2-O3-C4-O5 -74°; O3-C4-O5-C6 167°; C4-O5-C6-O7 4°; O5-C6-C8-N9 -111°, 3.3
5: C1-C2-O3-C4 176°; C2-O3-C4-O5 73°; O3-C4-O5-C6 -180°; C4-O5-C6-O7 0°; O5-C6-C8-N9 -73°, 4.2